**Electron affinities of radicals (computed, gas phase, 298.15 K, from a machine-learned potential, ±1.8 kJ/mol)**

radical: anion; electron affinity (kJ/mol)
C[C](C#N)C(F)F: C[C-](C#N)C(F)F; 212